Calculated reaction enthalpies from bond strengths (gas phase, 298.15 K, bond dissociation enthalpies in kJ/mol, machine-learned potential, ±2 kJ/mol)

C=Cc1ccc(CC)s1 + hydrogen chloride, Cl → chloroethane, CCCl + 2-vinylthiophene, C=Cc1cccs1; broken C-C in C=Cc1ccc(CC)s1 449, Cl-H in hydrogen chloride, Cl 431; formed C-Cl in chloroethane, CCCl 354, C-H in 2-vinylthiophene, C=Cc1cccs1 492; ΔH 880 - 846 = 34 kJ/mol